A relaxed molecule: calculated positions (Å); atoms in the order of the SMILES, hydrogens last

## CO/C=C/O[Si](C)(C)C

23
CO/C=C/O[Si](C)(C)C
C -3.10 -1.48 1.63
O -3.50 -0.25 1.07
C -2.52 0.44 0.43
C -1.25 0.08 0.28
O -0.38 0.89 -0.40
Si 1.22 0.52 -0.61
C 1.91 1.94 -1.58
C 2.04 0.36 1.05
C 1.37 -1.08 -1.54
H -3.98 -1.90 2.11
H -2.32 -1.33 2.38
H -2.74 -2.16 0.86
H -2.89 1.37 0.02
H -0.85 -0.85 0.68
H 1.81 2.87 -1.03
H 2.97 1.79 -1.79
H 1.39 2.05 -2.53
H 3.11 0.16 0.94
H 1.93 1.28 1.63
H 1.61 -0.45 1.63
H 2.41 -1.34 -1.71
H 0.91 -1.91 -0.99
H 0.87 -1.02 -2.51